# Reaction thermochemistry, computed (gas phase, 298.15 K, ±3 kJ/mol)

reaction	type	ΔH (kJ/mol)	Gibbs energy of reaction (kJ/mol)
CNC(Nc1cnc2ncoc2n1)c1ccccc1 ⇌ CNC(=Nc1cnc2ncoc2n1)c1ccccc1 + [H][H]	reverse of the hydrogenation of the C=N bond	49	14
CNC(=Nc1cnc2ncoc2n1)c1cccc(Cl)c1 + Cl ⇌ CNC(=Nc1cnc2ncoc2n1)c1ccccc1 + ClCl	reverse of the chlorination of the aromatic ring	121	118
N#CC1(O)CCC(C2CC2)CC1Cl ⇌ O=C1CCC(C2CC2)CC1Cl + C#N	reverse of the addition of hydrogen cyanide to the carbonyl group	57	8
O=C1C=CC(C2CC2)CC1 + Cl ⇌ O=C1CCC(C2CC2)CC1Cl	reverse of the loss of hydrogen chloride	-44	2
CC(C)(Cl)CS(C)(=O)=O + Cl ⇌ CC(C)CS(C)(=O)=O + ClCl	reverse of the chlorination of a saturated carbon	129	124
CC + CCCS(C)(=O)=O ⇌ CC(C)CS(C)(=O)=O + C	reverse of the exchange of groups with methane	-16	-10
CC(Cl)C1CCN(O)C(=O)C1 ⇌ C=CC1CCN(O)C(=O)C1 + Cl	reverse of the addition of hydrogen chloride to the C=C bond	72	29
C=CC1CCN(O)C(=O)C1Cl + Cl ⇌ C=CC1CCN(O)C(=O)C1 + ClCl	reverse of the chlorination of a saturated carbon	109	109
O=[N+]([O-])c1cnc([N+](=O)[O-])s1 + O ⇌ O=[N+]([O-])c1cncs1 + O[N+](=O)[O-]	reverse of the nitration of the aromatic ring with nitric acid	88	83
O=[N+]([O-])c1cnc(Cl)s1 + Cl ⇌ O=[N+]([O-])c1cncs1 + ClCl	reverse of the chlorination of the aromatic ring	110	108
C#Cc1nc(N)ccc1[N+](=O)[O-] + O ⇌ C#Cc1cccc(N)n1 + O[N+](=O)[O-]	reverse of the nitration of the aromatic ring with nitric acid	107	101
NCC1CC1 + O=C(O)NCS ⇌ O=C(NCS)NCC1CC1 + O	reverse of the hydrolysis of the C(=O)-N bond	-20	-13
CC1CC1 + CNC(=O)NCS ⇌ O=C(NCS)NCC1CC1 + C	reverse of the exchange of groups with methane	-21	-10
CC(C)c1scc([N+](=O)[O-])c1CC1(S(N)(=O)=O)CNC1 + O ⇌ CC(C)c1sccc1CC1(S(N)(=O)=O)CNC1 + O[N+](=O)[O-]	reverse of the nitration of the aromatic ring with nitric acid	113	106
CC(C)c1sccc1C(Cl)C1(S(N)(=O)=O)CNC1 + Cl ⇌ CC(C)c1sccc1CC1(S(N)(=O)=O)CNC1 + ClCl	reverse of the chlorination of a saturated carbon	115	112